Computed positions (bohr) and forces (hartree/bohr, ±0.00018), distorted molecules. Atoms in the order of the SMILES, hydrogens last

O=CC[C@H](O)[C@@H]1CO1

Energy above the relaxed shape: 0.0055 hartree

atom	x (bohr)	y (bohr)	z (bohr)	Fx (hartree/bohr)	Fy (hartree/bohr)	Fz (hartree/bohr)
O1	-3.911	-0.946	-2.919	-0.0150	-0.0025	0.0043
C2	-1.880	-1.499	-3.764	0.0105	0.0100	-0.0081
C3	0.535	-0.442	-2.711	0.0098	-0.0458	0.0026
C4	0.257	1.201	-0.422	-0.0031	0.0096	0.0124
O5	2.567	2.445	0.034	0.0117	-0.0040	0.0112
C6	-0.633	-0.227	1.925	0.0010	-0.0079	-0.0333
C7	0.017	0.611	4.416	-0.0060	-0.0268	0.0111
O8	1.428	-1.447	3.176	-0.0075	0.0068	0.0105
H9	-1.720	-2.692	-5.485	0.0009	-0.0003	0.0052
H10	1.530	0.508	-4.203	0.0035	0.0100	-0.0079
H11	1.796	-2.137	-2.308	-0.0122	0.0176	-0.0003
H12	-1.125	2.672	-0.797	-0.0020	0.0023	-0.0023
H13	3.646	1.289	0.998	-0.0109	0.0066	-0.0083
H14	-2.295	-1.402	1.573	0.0043	0.0035	0.0058
H15	-1.131	-0.028	6.001	0.0034	0.0019	-0.0041
H16	1.080	2.264	4.688	0.0114	0.0192	0.0012

C=CC[C@](N)(C#N)c1ccc(N)cc1

Energy above the relaxed shape: 0.0897 hartree

atom	x (bohr)	y (bohr)	z (bohr)	Fx (hartree/bohr)	Fy (hartree/bohr)	Fz (hartree/bohr)
C1	4.676	5.114	4.038	-0.0257	-0.0485	-0.0176
C2	2.381	3.923	4.297	0.0528	-0.0194	-0.0372
C3	1.650	1.512	2.739	0.0820	0.0065	0.0153
C4	-0.208	2.086	0.784	-0.0766	-0.0061	-0.0248
N5	0.681	3.933	-1.029	0.0074	0.0422	0.0153
C6	-2.645	2.979	2.142	0.2793	-0.1221	-0.1623
N7	-4.227	3.744	3.079	-0.2581	0.1221	0.1522
C8	-1.006	-0.315	-0.726	0.1024	0.0739	-0.0184
C9	0.590	-1.090	-2.686	0.0272	0.0734	0.0156
C10	0.155	-3.224	-3.872	0.0438	-0.0572	-0.0889
C11	-1.669	-4.917	-3.244	-0.0603	0.0290	0.0680
N12	-2.273	-6.991	-4.543	0.0255	-0.0814	-0.0519
C13	-3.313	-4.167	-1.186	0.0627	0.0184	-0.0319
C14	-2.740	-1.834	-0.007	-0.1197	-0.0786	0.0595
H15	6.197	4.346	2.766	-0.0201	0.0107	0.0144
H16	5.062	6.681	5.189	0.0075	0.0200	0.0105
H17	1.064	4.642	5.580	-0.0213	0.0100	0.0177
H18	1.112	-0.071	3.984	-0.0026	0.0089	-0.0069
H19	3.499	0.883	1.637	-0.0360	0.0105	0.0238
H20	1.153	5.620	-0.094	0.0022	-0.0258	-0.0060
H21	-0.743	4.580	-2.144	-0.0025	-0.0126	-0.0024
H22	2.149	0.191	-3.286	-0.0155	-0.0132	0.0052
H23	1.311	-3.790	-5.634	-0.0133	0.0126	0.0309
H24	-0.838	-7.920	-5.680	-0.0333	0.0305	0.0297
H25	-3.247	-8.374	-3.600	0.0055	0.0149	-0.0049
H26	-4.671	-5.458	-0.582	-0.0245	-0.0124	0.0129
H27	-3.952	-1.309	1.657	0.0112	-0.0062	-0.0179